A distorted molecule: calculated positions (Å) and forces (eV/Å, ±0.009); atoms in the order of the SMILES, hydrogens last

# C=C[C@H](Cc1ccco1)C(=O)O

Energy above the relaxed shape: 5.94 eV

atom	x (Å)	y (Å)	z (Å)	Fx (eV/Å)	Fy (eV/Å)	Fz (eV/Å)
C1	0.66	-0.66	-3.41	-7.24	-4.36	7.21
C2	0.95	-0.22	-2.23	7.65	5.23	-6.20
C3	0.59	-0.29	-0.97	-10.64	-1.44	5.90
C4	-0.08	1.03	-0.46	1.17	-1.76	5.38
C5	-0.86	0.84	1.01	1.41	-2.40	-4.27
C6	-0.52	1.02	2.28	-2.71	-1.30	0.38
C7	-1.59	0.45	3.12	1.26	1.16	-3.15
C8	-2.45	0.00	2.19	-4.37	-2.96	2.22
O9	-1.96	-0.07	0.97	0.29	2.54	-1.80
C10	1.48	-0.56	0.07	6.06	-4.23	0.12
O11	2.43	0.12	0.33	0.20	2.20	1.35
O12	1.65	-1.91	0.32	-0.60	0.04	1.39
H13	-0.10	-1.49	-3.27	0.23	0.85	-0.58
H14	1.04	-0.78	-4.24	4.30	0.49	-7.73
H15	1.84	0.59	-2.41	-1.49	-1.48	1.04
H16	-0.39	-1.19	-0.79	2.68	2.38	-0.74
H17	0.60	1.86	-0.43	0.90	0.12	0.62
H18	-0.79	1.40	-1.02	-4.19	1.23	-3.73
H19	0.23	1.64	2.43	3.21	2.25	1.62
H20	-1.63	0.52	4.13	-0.53	0.17	2.37
H21	-3.61	-0.39	2.31	3.51	0.82	-0.28
H22	2.40	-2.01	0.97	-1.11	0.45	-1.12